Computed geometry (gas phase, Å, at the energy minimum)

31
C10H16F3NO
H 1.7079 1.4284 -1.8655
H 0.6109 -2.5406 2.9941
O -1.4974 0.9470 -1.0177
C 0.1528 -0.4469 2.7132
C 0.3885 0.3412 0.3409
C 0.9665 -2.0255 0.9294
N 1.1730 -1.2832 -1.3879
C 0.6868 1.0798 -2.0423
C -0.0997 1.2732 -0.7578
H -0.8446 -2.2357 2.0641
C -2.3234 1.9847 -1.1200
F -3.5330 1.5360 -1.4109
H -0.0518 2.3082 -0.4168
H -0.4424 -0.3632 3.6232
H 2.1537 -1.1043 -1.1987
C 0.1809 -1.8929 2.2294
H -0.3891 1.5165 1.9733
H -0.6164 -1.4110 -0.3709
C 0.7093 -0.3932 -2.4462
H 1.3414 -0.5332 -3.3219
C 0.4151 -1.1117 -0.1524
F -2.4081 2.6971 0.0137
H 1.4294 0.6314 0.5390
H -1.4492 0.2232 1.4426
H 0.9570 -3.0527 0.5646
H 2.0144 -1.7579 1.1106
H 0.2597 1.6955 -2.8342
H 1.1696 -0.1335 2.9687
F -1.9588 2.8522 -2.0769
C -0.4043 0.4774 1.6361
H -0.2988 -0.7064 -2.7226

Structure: FC(F)(F)O[C@@H]1CCN[C@H]2CCCC[C@@H]21